# Conformers of COC(=O)CC(=O)SCCC(=O)O (computed, gas phase, atoms numbered as in the SMILES, hydrogens last, from a machine-learned potential, ±0.004 eV)

conformer,shape,relative energy (eV)
1,C1-O2-C3-O4 0°; O2-C3-C5-C6 174°; C3-C5-C6-O7 -83°; C5-C6-S8-C9 -174°; C6-S8-C9-C10 79°,0.000
2,C1-O2-C3-O4 -1°; O2-C3-C5-C6 -34°; C3-C5-C6-O7 105°; C5-C6-S8-C9 171°; C6-S8-C9-C10 -75°,0.009
3,C1-O2-C3-O4 -1°; O2-C3-C5-C6 177°; C3-C5-C6-O7 -86°; C5-C6-S8-C9 -162°; C6-S8-C9-C10 70°; hydrogen bond O13-H···O4 1.93 Å,0.042
4,C1-O2-C3-O4 -5°; O2-C3-C5-C6 -56°; C3-C5-C6-O7 -69°; C5-C6-S8-C9 -175°; C6-S8-C9-C10 88°,0.077